Geometry, calculated (isolated molecules, Å, at the energy minimum):

20
C6H9N5
H -0.15 -1.84 -1.74
C 2.06 -0.47 -0.82
N -0.63 -1.51 -0.91
H -1.22 -0.08 3.76
H 2.18 0.10 -2.79
H -0.70 -1.34 1.60
C 0.90 0.35 -1.21
H -1.18 0.45 -1.59
C -0.85 0.49 0.48
C -0.88 -0.28 1.63
N -1.38 1.73 2.81
N 1.58 -0.47 -2.21
N -1.33 2.41 1.68
N -1.07 1.81 0.53
H 1.90 -1.40 -0.29
H 2.99 0.05 -0.60
C -0.52 -0.06 -0.88
H 1.04 1.43 -1.26
C -1.16 0.41 2.79
H -1.60 -1.78 -0.99

Structure: N[C@@H](c1ccnnn1)[C@H]1CN1